Reaction enthalpies from bond strengths (computed, gas phase, 298.15 K, bond dissociation enthalpies in kcal/mol, ±0.6 kcal/mol)

C#CCNC(=O)C(CC1CC1)C1CC1 + S → C#CCS + NC(=O)C(CC1CC1)C1CC1; broken C-N in C#CCNC(=O)C(CC1CC1)C1CC1 83.5, S-H in S 90.9; formed C-S in C#CCS 61.5, N-H in NC(=O)C(CC1CC1)C1CC1 112.3; ΔH 174.4 - 173.8 = 0.6 kcal/mol